**Bond dissociation enthalpies (calculated, isolated molecules, 298.15 K, from a machine-learned potential, ±2 kJ/mol)**

NCCOC(=O)C(N)c1ccccc1:

{"bond": "C-N", "radicals_formed": "amino radical ([NH2]) + [CH2]COC(=O)C(N)c1ccccc1", "bond_dissociation_enthalpy_kj_per_mol": 366.5}
{"bond": "C-C", "radicals_formed": "[CH2]N + [CH2]OC(=O)C(N)c1ccccc1", "bond_dissociation_enthalpy_kj_per_mol": 350.3}
{"bond": "C-O", "radicals_formed": "[CH2]CN + NC(C([O])=O)c1ccccc1", "bond_dissociation_enthalpy_kj_per_mol": 381.6}
{"bond": "C-O", "radicals_formed": "NCC[O] + NC([C]=O)c1ccccc1", "bond_dissociation_enthalpy_kj_per_mol": 420.8}
{"bond": "C-C", "radicals_formed": "NCCO[C]=O + N[CH]c1ccccc1", "bond_dissociation_enthalpy_kj_per_mol": 309.3}
{"bond": "C-N", "radicals_formed": "NCCOC(=O)[CH]c1ccccc1 + amino radical ([NH2])", "bond_dissociation_enthalpy_kj_per_mol": 297.2}
{"bond": "C-C", "radicals_formed": "N[CH]C(=O)OCCN + phenyl radical ([c]1ccccc1)", "bond_dissociation_enthalpy_kj_per_mol": 348.4}
{"bond": "N-H", "radicals_formed": "[NH]CCOC(=O)C(N)c1ccccc1 + hydrogen atom ([H])", "bond_dissociation_enthalpy_kj_per_mol": 422.2}
{"bond": "C-H", "radicals_formed": "N[CH]COC(=O)C(N)c1ccccc1 + hydrogen atom ([H])", "bond_dissociation_enthalpy_kj_per_mol": 376.9}
{"bond": "C-H", "radicals_formed": "NC[CH]OC(=O)C(N)c1ccccc1 + hydrogen atom ([H])", "bond_dissociation_enthalpy_kj_per_mol": 413.1}
{"bond": "C-H", "radicals_formed": "NCCOC(=O)[C](N)c1ccccc1 + hydrogen atom ([H])", "bond_dissociation_enthalpy_kj_per_mol": 311.6}
{"bond": "N-H", "radicals_formed": "[NH]C(C(=O)OCCN)c1ccccc1 + hydrogen atom ([H])", "bond_dissociation_enthalpy_kj_per_mol": 422.8}
{"bond": "C-H", "radicals_formed": "NCCOC(=O)C(N)c1[c]cccc1 + hydrogen atom ([H])", "bond_dissociation_enthalpy_kj_per_mol": 471.8}
{"bond": "C-H", "radicals_formed": "NCCOC(=O)C(N)c1c[c]ccc1 + hydrogen atom ([H])", "bond_dissociation_enthalpy_kj_per_mol": 471.3}
{"bond": "C-H", "radicals_formed": "NCCOC(=O)C(N)c1cc[c]cc1 + hydrogen atom ([H])", "bond_dissociation_enthalpy_kj_per_mol": 472.8}

CC(=O)Cc1ccc(P(C)C)cc1:

{"bond": "C-C", "radicals_formed": "methyl radical ([CH3]) + CP(C)c1ccc(C[C]=O)cc1", "bond_dissociation_enthalpy_kj_per_mol": 355.1}
{"bond": "C-C", "radicals_formed": "acetyl radical (C[C]=O) + [CH2]c1ccc(P(C)C)cc1", "bond_dissociation_enthalpy_kj_per_mol": 296.6}
{"bond": "C-C", "radicals_formed": "[CH2]C(C)=O + CP(C)c1cc[c]cc1", "bond_dissociation_enthalpy_kj_per_mol": 406.2}
{"bond": "C-P", "radicals_formed": "CC(=O)Cc1cc[c]cc1 + C[P]C", "bond_dissociation_enthalpy_kj_per_mol": 357.5}
{"bond": "C-P", "radicals_formed": "C[P]c1ccc(CC(C)=O)cc1 + methyl radical ([CH3])", "bond_dissociation_enthalpy_kj_per_mol": 292.6}
{"bond": "C-H", "radicals_formed": "[CH2]C(=O)Cc1ccc(P(C)C)cc1 + hydrogen atom ([H])", "bond_dissociation_enthalpy_kj_per_mol": 402.8}
{"bond": "C-H", "radicals_formed": "CC(=O)[CH]c1ccc(P(C)C)cc1 + hydrogen atom ([H])", "bond_dissociation_enthalpy_kj_per_mol": 350.2}
{"bond": "C-H", "radicals_formed": "CC(=O)Cc1[c]cc(P(C)C)cc1 + hydrogen atom ([H])", "bond_dissociation_enthalpy_kj_per_mol": 470.8}
{"bond": "C-H", "radicals_formed": "CC(=O)Cc1c[c]c(P(C)C)cc1 + hydrogen atom ([H])", "bond_dissociation_enthalpy_kj_per_mol": 466.0}
{"bond": "C-H", "radicals_formed": "[CH2]P(C)c1ccc(CC(C)=O)cc1 + hydrogen atom ([H])", "bond_dissociation_enthalpy_kj_per_mol": 409.0}